Calculated enthalpies of isomers (isolated molecules, 298.15 K)

C14H22ClF3N2O2S (±1.4 kJ/mol):

isomer: ΔH relative to the lowest isomer listed (kJ/mol)
CC(C)[C@@H]1CC[C@@H](Cl)N1[C@H](OC(N)=O)[C@@]1(C(F)(F)F)CCCS1: 0.0
CC(C)[C@@H]1CC[C@H](Cl)N1[C@@H](OC(N)=O)[C@@]1(C(F)(F)F)CCCS1: 4.3
CC(C)[C@@H]1CC[C@@H](Cl)N1[C@H](OC(N)=O)[C@]1(C(F)(F)F)CCCS1: 5.6
CC(C)[C@@H]1CC[C@@H](Cl)N1[C@@H](OC(N)=O)[C@]1(C(F)(F)F)CCCS1: 20.0

C7H16S (±1.5 kJ/mol):

CC(C)CC(C)(C)S: 0.0
C[C@@H](S)CC(C)(C)C: 1.9
CC(C)C(C)(C)CS: 3.4
CC(C)CCCCS: 10.3
CC(C)[C@@H](C)CCS: 10.5
CCC(C)(C)CSC: 11.6
CC[C@@H](C)CCSC: 19.3
CCCCCCSC: 23.3

C7H5NO2 (±0.8 kJ/mol):

C#C/C=N\OC(=O)CC#C: 0.0
C#C/C=N/OC(=O)CC#C: 0.3

C7H13NOS (±0.8 kJ/mol):

NC(=O)[C@@H]1CCCC[C@H]1S: 0.0
NC(=O)[C@@H]1CCCC[C@@H]1S: 6.8

C12H13NO (±1 kJ/mol):

CC(=O)N/C=C/C=C/c1ccccc1: 0.0
CC(=O)N/C=C\C=C\c1ccccc1: 2.3
CC(=O)N/C=C\C=C/c1ccccc1: 8.2
CC(=O)N/C=C/C=C\c1ccccc1: 8.2

C8H12F4 (±0.9 kJ/mol):

FC(F)[C@@H]1CCCC[C@H]1C(F)F: 0.0
FC(F)[C@H]1CCCC[C@H]1C(F)F: 7.7

C8H7BrOS (±2 kJ/mol):

O=C[C@@H](Br)/C=C/c1cccs1: 0.0
S=C(Br)COc1ccccc1: 8.6

C8H14O5S (±1 kJ/mol):

CC(=O)O[C@@H]1CCC[C@@H](S(C)(=O)=O)O1: 0.0
CC(=O)O[C@@H]1CCC[C@H](S(C)(=O)=O)O1: 6.9